Relaxed molecules, calculated positions (Å). Atoms in no particular order

atom x y z
H1 2.239 -0.095 -1.586
C2 -2.275 -1.606 3.972
H3 1.097 0.082 2.910
C4 1.431 1.838 -1.764
C5 -0.803 -0.841 2.335
H6 -2.311 -1.644 5.055
H7 -0.811 -1.261 -2.921
H8 1.870 0.515 0.670
O9 -1.581 -1.204 1.481
H10 -0.467 2.106 -1.023
N11 0.367 2.557 -1.350
S12 0.053 -0.368 -0.641
C13 0.485 -0.201 2.068
H14 -3.104 -1.023 3.578
H15 0.436 3.557 -1.362
C16 0.902 -0.053 -3.232
C17 0.909 0.036 0.816
O18 2.479 2.331 -2.133
C19 -0.119 -0.814 -3.621
H20 -2.314 -2.607 3.551
H21 1.574 0.374 -3.968
O22 -1.029 -0.980 3.651
H23 -0.280 -1.012 -4.670
C24 1.254 0.315 -1.816

SMILES: C=C[C@H](S/C=C\C(=O)OC)C(N)=O


atom x y z
S1 -2.357 0.310 1.136
H2 -0.247 -0.671 2.768
H3 1.640 -4.045 -0.227
C4 0.830 -2.394 1.011
H5 -0.358 3.376 -0.504
O6 -2.376 2.294 -2.360
H7 -0.008 0.346 -1.504
H8 -2.522 1.807 -3.173
C9 0.964 -1.037 1.072
H10 -1.878 2.866 0.245
O11 -0.713 0.660 -2.077
C12 1.610 -2.986 -0.022
H13 0.956 0.599 2.461
C14 -0.991 2.519 -0.283
C15 0.253 -0.093 1.996
C16 -0.778 0.701 1.232
C17 2.318 -2.064 -0.733
H18 2.986 -2.229 -1.561
S19 2.049 -0.473 -0.147
B20 -1.378 1.749 -1.617
O21 -0.187 1.713 0.608
H22 0.186 -2.945 1.680

SMILES: OB(O)COC(=S)Cc1cccs1


atom x y z
C1 -0.186 -0.907 0.465
H2 1.243 -2.036 1.616
O3 -0.518 4.064 -0.563
N4 -0.649 2.848 -0.675
C5 0.520 2.148 -1.121
H6 2.434 1.027 -1.885
O7 1.814 0.312 -1.706
C8 -0.331 -0.271 -0.939
H9 -1.055 -2.783 -0.203
C10 -1.232 -2.015 0.553
H11 0.261 0.945 1.520
H12 -1.194 -2.492 1.533
C13 -0.452 0.121 1.562
C14 1.203 -1.511 0.660
H15 -1.340 0.114 -1.048
O16 -1.688 2.244 -0.439
H17 -0.164 -1.050 -1.686
C18 0.644 0.813 -1.244
H19 1.318 2.833 -1.360
H20 -2.236 -1.617 0.409
H21 1.978 -0.746 0.664
H22 -0.351 -0.353 2.540
H23 -1.455 0.537 1.482
H24 1.438 -2.223 -0.132

SMILES: CC(C)(C)C/C(O)=C\[N+](=O)[O-]


atom x y z
H1 1.185 -3.145 -3.395
C2 0.937 -1.418 -4.529
C3 -0.008 -0.494 -2.000
H4 1.887 1.550 2.656
H5 1.204 -1.990 -1.148
N6 0.532 -0.875 -5.466
H7 2.516 -2.013 -3.313
H8 1.615 1.369 4.414
H9 0.872 -0.767 0.611
C10 -1.761 1.161 1.539
O11 0.989 -1.056 3.075
C12 -0.612 0.379 1.619
C13 -0.571 0.075 -0.769
C14 1.141 1.505 3.444
H15 -3.194 2.019 0.197
H16 -2.139 1.083 -1.825
C17 0.860 -1.507 -2.054
C18 -0.015 -0.162 0.491
H19 -2.217 1.542 2.441
H20 -0.357 -0.053 -2.927
C21 -2.303 1.414 0.286
C22 -1.708 0.883 -0.853
S23 0.125 0.081 3.197
O24 -0.913 0.111 4.184
H25 0.513 2.391 3.447
C26 1.426 -2.083 -3.323

SMILES: CS(=O)(=O)c1cccc(/C=C/CC#N)c1